Proton affinities, computed (isolated molecules, 298.15 K, ±0.02 eV)

C=CCP:

ion formed: atom, proton affinity (eV)
- C=CC[PH3+]: P, 8.905

N#Cc1c(O)sc(Cl)c1NN:

- N#Cc1c(O)sc(Cl)c1N[NH3+]: N, 8.902
- N#Cc1c(O)sc(Cl)c1[NH2+]N: N, 8.805
- [NH+]#Cc1c(O)sc(Cl)c1NN: N, 8.751
- N#Cc1c([OH2+])sc(Cl)c1NN: O, 7.133

C#Cc1ccc(C(=O)O)nn1:

- C#Cc1ccc(C(=O)O)[nH+]n1: N, 9.271
- C#Cc1ccc(C(=O)O)n[nH+]1: N, 9.222
- C#Cc1ccc(C(O)=[OH+])nn1: O, 8.496